Computed positions (Å), relaxed molecules. Atoms in the order of the SMILES, hydrogens last

# C=C(/C=C\P(C)C)c1ccc(C)cc1

Bonds of each atom but hydrogen, with their lengths:
C1: C2 1.346, H15 1.081, H16 1.079
C2: C1 1.346, C3 1.469, C8 1.481
C3: C2 1.469, C4 1.348, H17 1.084
C4: C3 1.348, P5 1.818, H18 1.087
P5: C4 1.818, C6 1.840, C7 1.838
C6: P5 1.840, H19 1.089, H20 1.089, H21 1.090
C7: P5 1.838, H22 1.087, H23 1.090, H24 1.090
C8: C2 1.481, C9 1.393, C14 1.400
C9: C8 1.393, C10 1.391, H25 1.081
C10: C9 1.391, C11 1.391, H26 1.083
C11: C10 1.391, C12 1.503, C13 1.396
C12: C11 1.503, H27 1.090, H28 1.087, H29 1.090
C13: C11 1.396, C14 1.387, H30 1.084
C14: C8 1.400, C13 1.387, H31 1.081

Double bonds: C1=C2, C3=C4
Aromatic bonds: C8:C9, C8:C14, C9:C10, C10:C11, C11:C13, C13:C14

C3=C4 Z: C2 and P5 on the same side

Positions:
C1 -2.701 0.341 -1.993
C2 -1.951 0.236 -0.880
C3 -2.558 -0.352 0.321
C4 -1.988 -0.913 1.406
P5 -0.262 -1.188 1.906
C6 -0.589 -2.593 3.049
C7 0.423 -2.147 0.495
C8 -0.568 0.767 -0.868
C9 -0.096 1.515 0.208
C10 1.191 2.043 0.195
C11 2.043 1.838 -0.885
C12 3.430 2.417 -0.904
C13 1.569 1.087 -1.962
C14 0.286 0.561 -1.958
H15 -3.717 -0.027 -2.011
H16 -2.315 0.801 -2.890
H17 -3.642 -0.352 0.297
H18 -2.689 -1.263 2.159
H19 -1.143 -2.236 3.916
H20 0.362 -2.991 3.401
H21 -1.153 -3.393 2.570
H22 0.710 -1.483 -0.316
H23 -0.293 -2.882 0.127
H24 1.316 -2.662 0.848
H25 -0.740 1.689 1.059
H26 1.537 2.618 1.045
H27 3.476 3.294 -1.550
H28 3.741 2.720 0.093
H29 4.151 1.692 -1.281
H30 2.218 0.903 -2.810
H31 -0.054 -0.039 -2.791

# Nc1ccc([C@@H]2C=C2c2ccc(Cl)cc2)cc1

Bonds of each atom but hydrogen, with their lengths:
N1: C2 1.401, H18 1.007, H19 1.006
C2: N1 1.401, C3 1.395, C17 1.396
C3: C2 1.395, C4 1.389, H20 1.083
C4: C3 1.389, C5 1.395, H21 1.082
C5: C4 1.395, C6 1.491, C16 1.395
C6: C5 1.491, C7 1.509, C8 1.502, H22 1.088
C7: C6 1.509, C8 1.301, H23 1.074
C8: C6 1.502, C7 1.301, C9 1.442
C9: C8 1.442, C10 1.397, C15 1.399
C10: C9 1.397, C11 1.389, H24 1.081
C11: C10 1.389, C12 1.389, H25 1.080
C12: C11 1.389, Cl13 1.730, C14 1.391
Cl13: C12 1.730
C14: C12 1.391, C15 1.385, H26 1.080
C15: C9 1.399, C14 1.385, H27 1.082
C16: C5 1.395, C17 1.387, H28 1.082
C17: C2 1.396, C16 1.387, H29 1.083

Double bond: C7=C8
Aromatic bonds: C2:C3, C2:C17, C3:C4, C4:C5, C5:C16, C9:C10, C9:C15, C10:C11, C11:C12, C12:C14, C14:C15, C16:C17

Positions:
N1 4.224 -1.418 2.223
C2 2.873 -1.094 2.046
C3 2.243 -0.175 2.885
C4 0.920 0.187 2.665
C5 0.185 -0.351 1.609
C6 -1.231 0.062 1.393
C7 -2.262 -0.908 0.871
C8 -1.853 -0.006 0.027
C9 -1.798 0.582 -1.288
C10 -0.859 1.581 -1.557
C11 -0.781 2.157 -2.818
C12 -1.656 1.732 -3.809
Cl13 -1.570 2.450 -5.381
C14 -2.602 0.742 -3.563
C15 -2.666 0.169 -2.304
C16 0.824 -1.267 0.773
C17 2.145 -1.634 0.984
H18 4.547 -1.311 3.171
H19 4.474 -2.323 1.862
H20 2.793 0.259 3.711
H21 0.448 0.900 3.328
H22 -1.563 0.847 2.070
H23 -2.832 -1.790 1.094
H24 -0.185 1.894 -0.772
H25 -0.055 2.926 -3.035
H26 -3.273 0.433 -4.351
H27 -3.395 -0.604 -2.098
H28 0.281 -1.698 -0.058
H29 2.623 -2.340 0.316